Geometry and vibrations (calculated, isolated molecules, Å, at the energy minimum)

Cc1ccc([S@@](C)=O)[nH]1, C6H9NOS:

Harmonic vibrations (cm^-1): 44, 94, 115, 145, 221, 233, 301, 322, 368, 400, 509, 584, 631, 667, 670, 695, 786, 851, 947, 960, 974, 997, 1005, 1054, 1067, 1087, 1156, 1263, 1284, 1328, 1416, 1426, 1449, 1452, 1466, 1492, 1506, 1514, 1613, 3040, 3042, 3101, 3140, 3154, 3157, 3245, 3260, 3618
Zero-point energy: 3.896 eV
Entropy at 298.15 K (vibrations below 60 cm^-1 counted as 60): 404.2 J/(mol K)
Rotational constants (GHz): 3.007, 0.900, 0.783

18
Cc1ccc([S@@](C)=O)[nH]1 C6H9NOS
C 2.0673 -0.0760 2.0228
C 1.1994 0.3702 0.8987
C 1.4364 1.2616 -0.1257
C 0.2492 1.3698 -0.9002
C -0.6654 0.5215 -0.3236
S -2.3355 0.0894 -0.6795
C -1.9966 -1.1558 -1.9325
O -2.7880 -0.6612 0.5238
N -0.0833 -0.0802 0.7560
H 1.6594 0.2311 2.9860
H 3.0548 0.3655 1.9191
H 2.1809 -1.1600 2.0358
H 2.3601 1.7899 -0.2886
H 0.0874 1.9879 -1.7661
H -1.5068 -0.6768 -2.7780
H -1.3596 -1.9189 -1.4909
H -2.9547 -1.5757 -2.2306
H -0.6050 -0.6823 1.3734

ClCc1ccc(-c2ccco2)[nH]1, C9H8ClNO:

Harmonic vibrations (cm^-1): 31, 44, 86, 111, 140, 267, 314, 356, 393, 469, 525, 600, 627, 644, 688, 720, 728, 736, 786, 808, 857, 877, 890, 899, 917, 977, 1010, 1030, 1056, 1098, 1107, 1170, 1189, 1247, 1256, 1282, 1294, 1335, 1404, 1445, 1475, 1488, 1515, 1563, 1614, 1672, 3094, 3165, 3247, 3261, 3262, 3272, 3297, 3660
Zero-point energy: 4.154 eV
Entropy at 298.15 K (vibrations below 60 cm^-1 counted as 60): 428.6 J/(mol K)
Rotational constants (GHz): 1.920, 0.406, 0.347

20
ClCc1ccc(-c2ccco2)[nH]1 C9H8ClNO
Cl 1.1408 -3.4984 2.0580
C 1.6958 -1.8150 2.4051
C 0.8078 -0.8012 1.8082
C 0.0431 0.1745 2.4079
C -0.6037 0.9048 1.3807
C -0.2197 0.3441 0.1795
C -0.5768 0.6683 -1.1783
C -1.3935 1.5997 -1.7413
C -1.3156 1.3970 -3.1551
C -0.4628 0.3631 -3.3454
O 0.0013 -0.0975 -2.1491
N 0.6449 -0.6809 0.4548
H 2.7095 -1.7653 2.0176
H 1.7150 -1.7065 3.4838
H -0.0318 0.3421 3.4686
H -1.2710 1.7404 1.4984
H -1.9770 2.3333 -1.2148
H -1.8269 1.9486 -3.9232
H -0.0967 -0.1458 -4.2169
H 1.0174 -1.3054 -0.2386

ClCc1ccc(-c2ccncc2)[nH]1, C10H9ClN2:

Harmonic vibrations (cm^-1): 29, 43, 84, 114, 131, 256, 283, 337, 367, 384, 448, 507, 532, 624, 663, 675, 685, 728, 734, 749, 793, 832, 866, 874, 921, 955, 978, 1003, 1007, 1015, 1061, 1089, 1093, 1111, 1173, 1242, 1246, 1252, 1284, 1295, 1342, 1353, 1427, 1460, 1475, 1489, 1511, 1558, 1599, 1628, 1654, 3094, 3166, 3170, 3175, 3190, 3203, 3248, 3262, 3658
Zero-point energy: 4.657 eV
Entropy at 298.15 K (vibrations below 60 cm^-1 counted as 60): 440.3 J/(mol K)
Rotational constants (GHz): 1.716, 0.327, 0.289

22
ClCc1ccc(-c2ccncc2)[nH]1 C10H9ClN2
Cl 4.2234 -1.1545 0.2402
C 3.6522 0.5562 0.2181
C 2.2196 0.6605 0.5565
C 1.5957 1.3387 1.5786
C 0.2034 1.1144 1.4484
C 0.0126 0.2990 0.3509
C -1.2090 -0.2407 -0.2274
C -1.2665 -0.7124 -1.5401
C -2.4627 -1.2207 -2.0288
N -3.5923 -1.2849 -1.3215
C -3.5327 -0.8253 -0.0671
C -2.3880 -0.3070 0.5182
N 1.2500 0.0520 -0.1924
H 4.2478 1.0998 0.9429
H 3.8757 0.9192 -0.7812
H 2.0910 1.9359 2.3246
H -0.5754 1.5227 2.0685
H -0.4055 -0.6672 -2.1931
H -2.5167 -1.5892 -3.0453
H -4.4512 -0.8833 0.5023
H -2.4086 0.0232 1.5469
H 1.4371 -0.6364 -0.8994

Clc1ccc(Oc2ccccc2)[nH]1, C10H8ClNO:

Harmonic vibrations (cm^-1): 27, 44, 72, 191, 193, 263, 308, 342, 413, 419, 448, 496, 511, 567, 614, 619, 670, 702, 747, 765, 782, 834, 838, 848, 910, 959, 982, 1000, 1014, 1019, 1045, 1050, 1100, 1155, 1171, 1187, 1234, 1250, 1294, 1325, 1354, 1426, 1462, 1492, 1521, 1528, 1629, 1642, 1655, 3186, 3193, 3203, 3208, 3214, 3266, 3278, 3676
Zero-point energy: 4.299 eV
Entropy at 298.15 K (vibrations below 60 cm^-1 counted as 60): 433.0 J/(mol K)
Rotational constants (GHz): 1.805, 0.339, 0.318

21
Clc1ccc(Oc2ccccc2)[nH]1 C10H8ClNO
Cl -2.9331 -2.8975 2.2678
C -2.6033 -1.7191 1.0788
C -3.1122 -1.5571 -0.1794
C -2.4830 -0.3999 -0.7333
C -1.6298 0.0804 0.2184
O -0.8163 1.1669 0.2161
C 0.5219 0.9476 -0.0613
C 1.0303 -0.2930 -0.4209
C 2.3940 -0.4095 -0.6806
C 3.2332 0.6924 -0.5848
C 2.7021 1.9289 -0.2264
C 1.3467 2.0620 0.0380
N -1.6988 -0.7222 1.3281
H -3.8465 -2.1889 -0.6447
H -2.6387 0.0256 -1.7082
H 0.3768 -1.1495 -0.5051
H 2.7950 -1.3732 -0.9612
H 4.2891 0.5912 -0.7881
H 3.3451 2.7941 -0.1511
H 0.9141 3.0119 0.3166
H -1.1866 -0.5911 2.1813

FC(F)(F)Oc1ccc(-c2ccc(Cl)cc2)[nH]1, C11H7ClF3NO:

Harmonic vibrations (cm^-1): 15, 35, 46, 68, 86, 110, 174, 225, 278, 302, 333, 365, 381, 413, 443, 454, 497, 516, 526, 557, 623, 635, 640, 675, 698, 724, 746, 773, 794, 836, 844, 858, 908, 944, 961, 980, 1032, 1036, 1052, 1083, 1123, 1125, 1200, 1227, 1250, 1256, 1264, 1300, 1307, 1326, 1331, 1408, 1459, 1488, 1512, 1562, 1613, 1634, 1658, 3179, 3193, 3213, 3214, 3255, 3278, 3673
Zero-point energy: 4.446 eV
Entropy at 298.15 K (vibrations below 60 cm^-1 counted as 60): 506.6 J/(mol K)
Rotational constants (GHz): 1.420, 0.143, 0.136

24
FC(F)(F)Oc1ccc(-c2ccc(Cl)cc2)[nH]1 C11H7ClF3NO
F -3.2343 0.3159 -2.4372
C -2.7486 1.4031 -3.0349
F -3.3397 2.4573 -2.4860
F -3.0610 1.3591 -4.3143
O -1.3966 1.4663 -2.9496
C -0.8839 1.4550 -1.6731
C -0.7417 2.4534 -0.7522
C -0.0936 1.8606 0.3658
C 0.1387 0.5324 0.0780
C 0.7852 -0.5150 0.8612
C 0.8059 -0.4354 2.2572
C 1.4292 -1.4116 3.0196
C 2.0299 -2.4915 2.3845
Cl 2.8036 -3.7162 3.3305
C 2.0189 -2.5994 1.0014
C 1.4031 -1.6083 0.2481
N -0.3466 0.3009 -1.1887
H -1.0519 3.4750 -0.8741
H 0.2069 2.3644 1.2677
H 0.3152 0.3922 2.7498
H 1.4415 -1.3472 4.0973
H 2.4996 -3.4395 0.5228
H 1.4356 -1.6802 -0.8311
H -0.4154 -0.5915 -1.6426

FC(F)(F)c1ccc(-c2ccc(S)[nH]2)cc1, C11H8F3NS:

Harmonic vibrations (cm^-1): 3, 39, 52, 75, 124, 170, 198, 212, 227, 266, 300, 394, 404, 419, 425, 463, 509, 520, 532, 586, 604, 624, 643, 682, 703, 753, 790, 795, 848, 856, 872, 939, 957, 973, 975, 990, 1034, 1061, 1077, 1096, 1132, 1176, 1191, 1205, 1210, 1258, 1313, 1331, 1343, 1360, 1401, 1437, 1466, 1486, 1554, 1607, 1629, 1669, 2667, 3182, 3194, 3209, 3215, 3250, 3268, 3666
Zero-point energy: 4.563 eV
Entropy at 298.15 K (vibrations below 60 cm^-1 counted as 60): 496.7 J/(mol K)
Rotational constants (GHz): 1.688, 0.165, 0.155

24
FC(F)(F)c1ccc(-c2ccc(S)[nH]2)cc1 C11H8F3NS
F 3.3514 2.3051 2.6965
C 3.5342 1.8212 1.4644
F 4.5348 0.9305 1.5387
F 3.9756 2.8284 0.7006
C 2.2873 1.2064 0.9067
C 2.2054 0.9573 -0.4616
C 1.0732 0.3607 -0.9882
C 0.0075 -0.0108 -0.1592
C -1.1692 -0.6537 -0.7320
C -1.3148 -1.3763 -1.9021
C -2.6596 -1.8063 -1.9806
C -3.3062 -1.3395 -0.8569
S -4.9834 -1.4466 -0.3829
N -2.3886 -0.6461 -0.1082
C 0.1088 0.2408 1.2115
C 1.2386 0.8492 1.7429
H 3.0201 1.2433 -1.1114
H 1.0007 0.1935 -2.0534
H -0.5269 -1.5980 -2.6011
H -3.1143 -2.3986 -2.7545
H -4.8708 -2.5072 0.4292
H -2.6247 -0.1255 0.7170
H -0.6846 -0.0637 1.8806
H 1.3053 1.0361 2.8042